## Calculated isomers (isolated molecules, 298.15 K)

### C7H9NOS (±0.009 eV)

isomer           ΔH relative to the lowest isomer listed (eV)
OC/C=N/Cc1cccs1  0.000
OC/C=N\Cc1cccs1  0.293

### C6H4F3N (±0.02 eV)

isomer                 ΔH relative to the lowest isomer listed (eV)
FC(F)(F)c1ccncc1       0.000
C=C(/C=C/C#N)C(F)(F)F  1.096

### C17H20N2O2 (±0.013 eV)

isomer                                      ΔH relative to the lowest isomer listed (eV)
COC(=O)c1cccc(/C=N/c2cc(C(C)(C)C)c[nH]2)c1  0.000
COC(=O)c1cccc(/C=N\c2cc(C(C)(C)C)c[nH]2)c1  0.260

### C6H7NO4S (±0.01 eV)

isomer                   ΔH relative to the lowest isomer listed (eV)
CS(=O)(=O)c1cocc1/C=N\O  0.000
CS(=O)(=O)c1cocc1/C=N/O  0.064